## Computed conformers (isolated molecules, atoms numbered as in the SMILES, hydrogens last, from a machine-learned potential, ±0.4 kJ/mol)

### CS[C@@H]1CO[C@@H](C=O)C1

conformer  shape                                ΔE (kJ/mol)
1          C1-S2-C3-C4 -175°; O5-C6-C7-O8 152°  0.0
2          C1-S2-C3-C4 -71°; O5-C6-C7-O8 154°   0.0
3          C1-S2-C3-C4 58°; O5-C6-C7-O8 150°    2.6
4          C1-S2-C3-C4 -176°; O5-C6-C7-O8 154°  3.4
5          C1-S2-C3-C4 69°; O5-C6-C7-O8 153°    3.7

### CS[C@@H]1CO[C@H](C=O)C1

conformer  shape                                ΔE (kJ/mol)
1          C1-S2-C3-C4 163°; O5-C6-C7-O8 -169°  0.0
2          C1-S2-C3-C4 -69°; O5-C6-C7-O8 146°   8.9
3          C1-S2-C3-C4 -175°; O5-C6-C7-O8 149°  9.2
4          C1-S2-C3-C4 -72°; O5-C6-C7-O8 -154°  9.4
5          C1-S2-C3-C4 63°; O5-C6-C7-O8 -151°   11.8

### C[Si](C)(C)C/C=C\C=O

conformer  shape                                                    ΔE (kJ/mol)
1          C1-Si2-C5-C6 -60°; Si2-C5-C6-C7 95°; C6-C7-C8-O9 -9°     0.0
2          C1-Si2-C5-C6 -173°; Si2-C5-C6-C7 -94°; C6-C7-C8-O9 177°  1.0

### CSCOCC(C)(C)C

conformer  shape                                                                    ΔE (kJ/mol)
1          C1-S2-C3-O4 -64°; S2-C3-O4-C5 -71°; C3-O4-C5-C6 178°; O4-C5-C6-C7 -180°  0.0
2          C1-S2-C3-O4 61°; S2-C3-O4-C5 71°; C3-O4-C5-C6 -175°; O4-C5-C6-C7 179°    0.1
3          C1-S2-C3-O4 98°; S2-C3-O4-C5 -65°; C3-O4-C5-C6 -174°; O4-C5-C6-C7 -60°   8.3
4          C1-S2-C3-O4 -68°; S2-C3-O4-C5 176°; C3-O4-C5-C6 180°; O4-C5-C6-C7 60°    8.7

### O=Cc1ccc(C(=O)O)[nH]1

conformer  shape                                                    ΔE (kJ/mol)
1          O1-C2-C3-C4 -180°; C5-C6-C7-O8 -180°; C6-C7-O9-H14 180°  0.0
2          O1-C2-C3-C4 -180°; C5-C6-C7-O8 0°; C6-C7-O9-H14 180°     3.4
3          O1-C2-C3-C4 0°; C5-C6-C7-O8 180°; C6-C7-O9-H14 180°      11.8
4          O1-C2-C3-C4 0°; C5-C6-C7-O8 0°; C6-C7-O9-H14 180°        17.0
5          O1-C2-C3-C4 180°; C5-C6-C7-O8 -179°; C6-C7-O9-H14 0°     20.7

### N#C[C@@H](Cl)NC(=O)c1ccccc1

conformer  shape                                                 ΔE (kJ/mol)
1          C2-C3-N5-C6 147°; C3-N5-C6-O7 -10°; N5-C6-C8-C9 -25°  0.0
2          C2-C3-N5-C6 164°; C3-N5-C6-O7 145°; N5-C6-C8-C9 142°  16.3